Bond lengths and angles, computed (isolated molecules, atoms numbered as in the SMILES, hydrogens last)

**CC(=O)N/C=C\[C@@H](O)[SiH3]**

bond    length (Å)
C1-C2   1.507
C2=O3   1.215
C2-N4   1.372
N4-C5   1.389
C5=C6   1.341
C6-C7   1.500
C7-O8   1.440
C7-Si9  1.895

angle      value (degrees)
C1-C2-O3   122.8
C1-C2-N4   114.7
O3-C2-N4   122.5
C2-N4-C5   122.0
N4-C5-C6   124.6
C5-C6-C7   125.5
C6-C7-O8   113.4
C6-C7-Si9  110.5
O8-C7-Si9  106.5

**O=C[C@@H](CO)CCO**

bond   length (Å)
O1=C2  1.211
C2-C3  1.509
C3-C4  1.527
C4-O5  1.423
C3-C6  1.532
C6-C7  1.521
C7-O8  1.416

angle     value (degrees)
O1-C2-C3  123.9
C2-C3-C4  110.8
C2-C3-C6  111.9
C4-C3-C6  115.3
C3-C4-O5  112.9
C3-C6-C7  113.8
C6-C7-O8  111.5

**CN(C)[C@@H](N)C(=O)NCCl**

bond     length (Å)
C1-N2    1.455
N2-C3    1.461
N2-C4    1.460
C4-N5    1.447
C4-C6    1.533
C6=O7    1.214
C6-N8    1.364
N8-C9    1.413
C9-Cl10  1.810

angle       value (degrees)
C1-N2-C3    110.1
C1-N2-C4    110.7
C3-N2-C4    111.8
N2-C4-N5    115.0
N2-C4-C6    108.9
N5-C4-C6    109.5
C4-C6-O7    122.7
C4-C6-N8    113.5
O7-C6-N8    123.8
C6-N8-C9    120.6
N8-C9-Cl10  112.6

**Cc1nc(N(C)C)co1**

bond   length (Å)
C1-C2  1.481
C2:N3  1.293
N3:C4  1.390
C4-N5  1.384
N5-C6  1.446
N5-C7  1.454
C4:C8  1.358
C8:O9  1.381
O9:C2  1.346

angle     value (degrees)
C1-C2-N3  127.8
C1-C2-O9  117.7
N3-C2-O9  114.6
C2-N3-C4  104.6
N3-C4-N5  121.1
N3-C4-C8  108.9
N5-C4-C8  130.0
C4-N5-C6  113.5
C4-N5-C7  115.0
C6-N5-C7  113.7
C4-C8-O9  107.3
C8-O9-C2  104.6